**Isomers of C6H9BO6, computed (gas phase, 298.15 K, machine-learned potential, ±2 kJ/mol)**

isomer: ΔH relative to the lowest isomer listed (kJ/mol)
- O=C(O)C[C@@H](O)/C=C\C(=O)B(O)O: 139
- O=C(O)C[C@@H]1COC(=O)[C@H]1B(O)O: 0